Calculated bonds broken and formed (gas phase, 298.15 K, bond dissociation enthalpies in kcal/mol, ±0.5 kcal/mol):

C=CC=CC=C + Br -> C=CBr + C=CC=C
Broken: C-C in C=CC=CC=C 117.5, Br-H in Br 87.2
Formed: C-Br in C=CBr 79.8, C-H in C=CC=C 111.8
ΔH = 204.7 - 191.6 = 13.1 kcal/mol

NNc1ccnnc1 + Br -> NBr + Nc1ccnnc1
Broken: N-N in NNc1ccnnc1 58.9, Br-H in Br 87.2
Formed: N-Br in NBr 52.1, N-H in Nc1ccnnc1 95.9
ΔH = 146.1 - 148.0 = -1.9 kcal/mol

CCN1CCC(O)C1 + F -> OC1CCN(F)C1 + CC
Broken: N-C in CCN1CCC(O)C1 79.2, F-H in F 136.3
Formed: N-F in OC1CCN(F)C1 68.4, C-H in CC 101.0
ΔH = 215.5 - 169.4 = 46.1 kcal/mol

C[N+]([O-])=CC(F)F + C -> CC=[N+](C)[O-] + FCF
Broken: C-C in C[N+]([O-])=CC(F)F 107.2, C-H in C 104.7
Formed: C-C in CC=[N+](C)[O-] 108.2, C-H in FCF 101.6
ΔH = 211.9 - 209.8 = 2.1 kcal/mol